# Conformers of C=C(/C=C/N)C(C)=O (computed, isolated molecules, atoms numbered as in the SMILES, hydrogens last, from a machine-learned potential, ±0.4 kJ/mol)

conformer: shape, energy above the lowest (kJ/mol)
- 1: C1-C2-C3-C4 177°; C3-C4-N5-H13 -19°; C1-C2-C6-C7 -5°, 0.0
- 2: C1-C2-C3-C4 30°; C3-C4-N5-H13 -15°; C1-C2-C6-C7 -4°, 2.2
- 3: C1-C2-C3-C4 -29°; C3-C4-N5-H13 -156°; C1-C2-C6-C7 6°, 4.3
- 4: C1-C2-C3-C4 -39°; C3-C4-N5-H13 -157°; C1-C2-C6-C7 176°, 11.0
- 5: C1-C2-C3-C4 164°; C3-C4-N5-H13 152°; C1-C2-C6-C7 132°, 12.8